Calculated positions (Å), relaxed positions (Å), forces (eV/Å, ±0.009) and work on the way back, half of force times distance (eV), distorted molecules. Atoms in the order of the SMILES, hydrogens last

CC(=O)C[C@H]1CC[C@H](CC(=O)O)C1=O

atom x y z x0 y0 z0 Fx Fy Fz work
C1 -2.732 0.674 -2.832 -2.855 0.618 -2.974 -19.040 -2.192 -20.212 2.667
C2 -1.974 0.686 -1.964 -1.805 0.654 -1.896 18.871 -0.559 22.145 2.356
O3 -1.965 1.299 -0.828 -1.944 1.319 -0.891 -0.943 -1.019 -3.535 0.091
C4 -0.625 -0.341 -2.063 -0.584 -0.215 -2.117 1.476 9.192 -3.887 0.714
C5 0.366 -0.280 -1.020 0.399 -0.178 -0.964 -0.286 4.705 2.595 0.308
C6 1.052 1.190 -0.663 1.114 1.147 -0.682 4.176 -4.652 -2.092 0.249
C7 1.549 0.946 0.771 1.485 1.061 0.807 -8.080 9.010 -0.855 0.761
C8 0.319 0.366 1.340 0.286 0.364 1.453 -3.436 -1.332 3.316 0.245
C9 0.337 -0.412 2.722 0.519 -0.382 2.751 7.611 3.462 -1.851 0.718
C10 1.409 -1.454 2.499 1.476 -1.533 2.595 -0.671 -2.491 5.055 0.319
O11 1.910 -1.869 1.533 1.945 -1.926 1.558 0.826 -0.141 -1.886 -0.005
O12 1.768 -2.170 3.825 1.756 -2.109 3.780 -15.172 24.754 4.720 0.740
C13 -0.250 -0.566 0.300 -0.258 -0.543 0.357 -1.633 -1.770 -0.110 -0.017
O14 -1.127 -1.433 0.432 -1.077 -1.416 0.515 1.425 1.496 0.469 0.068
H15 -3.358 -0.367 -3.119 -3.361 -0.348 -2.935 1.766 1.597 1.543 0.154
H16 -3.628 1.295 -2.925 -3.581 1.408 -2.812 0.336 0.642 0.982 0.100
H17 -2.425 0.662 -3.878 -2.406 0.710 -3.962 1.175 0.315 -0.027 0.020
H18 -0.963 -1.213 -2.124 -0.941 -1.236 -2.273 -2.881 -7.356 -1.115 0.136
H19 -0.066 0.031 -3.063 -0.111 0.089 -3.055 -1.444 -1.214 1.719 0.004
H20 1.163 -0.907 -1.151 1.153 -0.956 -1.116 1.906 -1.847 -0.560 0.026
H21 2.035 1.253 -1.264 1.987 1.287 -1.318 -1.708 0.267 0.253 0.039
H22 0.396 1.947 -0.920 0.432 1.979 -0.845 -1.110 1.652 0.345 0.019
H23 2.269 0.413 0.983 2.379 0.450 0.929 7.562 -5.284 0.837 0.296
H24 1.730 2.010 1.198 1.678 2.040 1.243 -0.092 -1.769 -0.268 -0.030
H25 -0.499 1.095 1.531 -0.507 1.101 1.612 0.574 0.016 -0.646 -0.028
H26 -0.495 -0.802 3.057 -0.419 -0.804 3.114 -4.302 -1.952 1.385 -0.122
H27 0.834 0.249 3.526 0.895 0.274 3.537 -1.104 -0.801 -1.012 -0.049
H28 2.140 -2.773 3.638 2.344 -2.851 3.589 14.197 -22.731 -7.308 2.514

Sum of the work: 12.293 eV. Energy above the relaxed shape: 10.415 eV

CC#CCOCOCP(C)C

atom x y z x0 y0 z0 Fx Fy Fz work
C1 -2.799 2.820 -2.693 -2.793 2.844 -2.697 0.515 1.332 -1.241 0.020
C2 -2.465 2.115 -1.489 -2.446 2.104 -1.488 0.476 -0.770 0.917 0.009
C3 -2.139 1.491 -0.502 -2.159 1.495 -0.487 -0.387 0.152 -0.005 0.004
C4 -1.787 0.725 0.719 -1.798 0.741 0.718 -0.012 1.381 0.151 0.011
O5 -1.937 -0.647 0.563 -1.922 -0.665 0.549 0.796 -0.977 -0.958 0.021
C6 -1.051 -1.161 -0.431 -1.042 -1.184 -0.410 0.153 -0.579 0.941 0.017
O7 0.306 -1.052 -0.062 0.302 -1.055 -0.043 -0.366 -0.316 0.281 0.004
C8 0.638 -1.875 1.072 0.651 -1.869 1.071 1.220 0.505 -0.954 0.010
P9 2.376 -1.530 1.654 2.364 -1.547 1.659 -0.398 -0.049 0.461 0.004
C10 2.261 0.307 1.841 2.269 0.278 1.836 0.107 -0.967 0.068 0.014
C11 3.281 -1.656 0.074 3.260 -1.652 0.061 -0.559 0.651 0.159 0.006
H12 -2.484 3.891 -2.634 -2.486 3.885 -2.608 -0.105 -0.788 0.064 0.003
H13 -3.867 2.855 -2.865 -3.867 2.820 -2.872 -0.197 -0.227 -0.090 0.004
H14 -2.288 2.406 -3.595 -2.295 2.417 -3.564 -0.452 0.140 0.739 0.014
H15 -2.466 0.963 1.549 -2.470 0.995 1.533 0.284 0.293 -0.286 0.006
H16 -0.753 1.027 0.984 -0.779 0.995 1.016 -0.434 -0.389 0.109 0.014
H17 -1.129 -0.630 -1.369 -1.143 -0.654 -1.357 -0.228 0.166 -0.143 -0.001
H18 -1.333 -2.216 -0.512 -1.320 -2.234 -0.512 -0.008 0.176 -0.148 -0.002
H19 -0.034 -1.695 1.870 -0.034 -1.688 1.904 -0.707 0.283 0.904 0.016
H20 0.585 -2.931 0.828 0.569 -2.927 0.797 -0.093 -0.298 -0.297 0.005
H21 1.867 0.732 0.942 1.899 0.750 0.927 -0.184 0.440 -0.490 0.005
H22 3.247 0.681 2.058 3.262 0.665 2.064 0.338 0.240 0.009 0.001
H23 1.620 0.530 2.681 1.614 0.532 2.669 -0.222 0.102 0.230 -0.001
H24 3.329 -2.669 -0.249 3.298 -2.690 -0.267 -0.060 -0.827 -0.258 0.012
H25 2.786 -1.048 -0.669 2.783 -1.047 -0.708 -0.066 0.081 -0.346 0.007
H26 4.286 -1.308 0.197 4.284 -1.310 0.210 0.586 0.243 0.184 0.000

Sum of the work: 0.205 eV. Energy above the relaxed shape: 0.205 eV

C=C[C@H](CC#N)OC(=O)CC(F)F

atom x y z x0 y0 z0 Fx Fy Fz work
C1 3.303 -0.670 0.993 3.229 -0.724 1.005 0.102 -1.290 2.224 0.044
C2 2.114 -0.160 1.331 2.067 -0.131 1.262 0.301 -0.407 -6.331 0.205
C3 1.168 0.340 0.129 1.178 0.392 0.183 5.087 1.780 3.411 0.164
C4 1.018 1.799 0.406 1.021 1.915 0.228 2.669 2.308 -7.390 0.796
C5 0.464 2.340 1.496 0.458 2.371 1.498 -4.637 1.866 10.780 0.054
N6 -0.043 2.598 2.593 0.008 2.712 2.506 2.689 -1.069 -6.059 0.271
O7 -0.009 -0.171 0.314 -0.110 -0.231 0.370 -6.645 -3.577 1.064 0.473
C8 -0.951 -0.173 -0.625 -0.926 -0.216 -0.693 7.092 3.250 -8.275 0.300
O9 -0.530 0.334 -1.904 -0.647 0.282 -1.754 -3.018 -2.545 6.920 0.762
C10 -2.130 -0.897 -0.463 -2.244 -0.869 -0.375 -5.782 -0.039 5.910 0.589
C11 -2.821 -1.441 -1.650 -2.881 -1.432 -1.617 -2.624 -1.215 1.653 0.101
F12 -4.299 -1.835 -1.252 -4.121 -1.893 -1.315 3.924 0.734 -0.709 0.350
F13 -2.190 -2.516 -2.081 -2.154 -2.493 -2.055 -0.425 -0.308 -0.321 -0.015
H14 3.623 -0.901 -0.032 3.568 -0.880 -0.010 -0.205 0.413 0.601 0.017
H15 3.878 -1.113 1.865 3.870 -1.070 1.803 -0.192 0.739 -1.425 0.061
H16 1.653 -0.010 2.210 1.726 0.019 2.280 -0.866 0.258 3.322 0.088
H17 1.591 0.131 -0.816 1.557 0.121 -0.800 0.386 0.023 -1.016 -0.015
H18 1.958 2.370 0.142 2.001 2.371 0.093 -0.458 -0.793 0.585 -0.025
H19 0.411 2.197 -0.461 0.379 2.241 -0.587 0.143 -0.398 0.530 -0.044
H20 -2.962 -0.020 0.026 -2.903 -0.109 0.051 2.151 -2.286 -1.386 0.148
H21 -2.166 -1.672 0.470 -2.117 -1.658 0.361 0.541 1.706 -2.397 0.156
H22 -2.993 -0.710 -2.365 -2.962 -0.719 -2.434 -0.232 0.850 -1.691 0.051

Sum of the work: 4.530 eV. Energy above the relaxed shape: 5.015 eV

C#CC/C=C\[C@H](OC=C)C(F)F

atom x y z x0 y0 z0 Fx Fy Fz work
C1 -0.410 -0.012 4.295 -0.425 0.026 4.300 -0.063 0.278 0.209 0.006
C2 -0.223 -0.365 3.151 -0.252 -0.363 3.173 -0.141 0.188 0.475 0.007
C3 -0.001 -0.810 1.765 -0.020 -0.815 1.801 -1.533 -0.263 0.612 0.026
C4 1.003 0.032 1.083 0.992 0.049 1.099 0.628 0.189 0.552 0.003
C5 0.862 0.604 -0.093 0.854 0.618 -0.097 0.652 1.135 -1.576 0.008
C6 -0.341 0.541 -1.002 -0.355 0.540 -0.980 -0.168 0.488 1.264 0.015
O7 -0.003 0.524 -2.348 -0.003 0.516 -2.354 0.360 -0.206 -0.958 0.004
C8 0.484 -0.648 -2.855 0.481 -0.656 -2.840 -0.121 -1.999 2.972 0.030
C9 0.681 -1.834 -2.179 0.685 -1.796 -2.182 -0.649 2.852 -0.374 0.053
C10 -1.243 1.785 -0.812 -1.245 1.761 -0.835 -0.819 -1.541 -2.108 0.044
F11 -0.514 2.887 -0.959 -0.525 2.900 -0.947 0.186 0.762 0.140 0.005
F12 -1.810 1.765 0.399 -1.802 1.747 0.402 -0.012 0.120 0.475 0.000
H13 -0.597 0.375 5.293 -0.586 0.371 5.291 0.183 -0.406 -0.829 0.003
H14 -1.003 -0.818 1.263 -0.971 -0.830 1.272 0.933 0.080 0.260 0.016
H15 0.313 -1.845 1.836 0.348 -1.844 1.836 0.234 -0.294 -0.192 0.004
H16 1.920 0.240 1.638 1.916 0.209 1.640 -0.236 -0.217 -0.120 0.004
H17 1.683 1.243 -0.493 1.658 1.225 -0.494 -0.723 -0.582 0.382 0.014
H18 -0.949 -0.319 -0.766 -0.978 -0.328 -0.750 -0.355 -0.375 0.076 0.007
H19 0.697 -0.567 -3.865 0.690 -0.557 -3.895 0.321 0.279 -1.710 0.026
H20 1.079 -2.655 -2.699 1.063 -2.641 -2.735 0.343 -0.785 -0.656 0.004
H21 0.512 -1.941 -1.120 0.512 -1.916 -1.125 -0.046 0.026 0.011 0.000
H22 -2.063 1.755 -1.611 -2.038 1.781 -1.580 1.029 0.270 1.094 0.033

Sum of the work: 0.312 eV. Energy above the relaxed shape: 0.314 eV